Effects of one substituent (calculated, isolated molecules, 298.15 K, from a machine-learned potential, ±0.02 eV)

Bond dissociation enthalpy

| substituent | molecule | product | bond dissociation enthalpy (eV) |
| --- | --- | --- | --- |
| difluoromethyl | C=C(C)CC(O)(C#N)C(F)F | C=C(C)[CH]C(O)(C#N)C(F)F + [H] | 3.930 |
| nitro | C=C(C)CC(O)(C#N)[N+](=O)[O-] | C=C(C)[CH]C(O)(C#N)[N+](=O)[O-] + [H] | 3.945 |
| methylthio | C=C(C)CC(O)(C#N)SC | C=C(C)[CH]C(O)(C#N)SC + [H] | 3.861 |
| methylsulfonyl | C=C(C)CC(O)(C#N)S(C)(=O)=O | C=C(C)[CH]C(O)(C#N)S(C)(=O)=O + [H] | 3.882 |
| silyl | C=C(C)CC(O)([SiH3])C#N | C=C(C)[CH]C(O)([SiH3])C#N + [H] | 3.880 |
| H | C=C(C)CC(O)C#N | C=C(C)[CH]C(O)C#N + [H] | 3.899 |

| substituent | molecule | product | bond dissociation enthalpy (eV) |
| --- | --- | --- | --- |
| dimethylamino | CCNC(=O)c1cccc(N(C)C)c1 | CC[N]C(=O)c1cccc(N(C)C)c1 + [H] | 4.607 |
| chloro | CCNC(=O)c1cccc(Cl)c1 | CC[N]C(=O)c1cccc(Cl)c1 + [H] | 4.611 |
| fluoro | CCNC(=O)c1cccc(F)c1 | CC[N]C(=O)c1cccc(F)c1 + [H] | 4.609 |
| cyano | CCNC(=O)c1cccc(C#N)c1 | CC[N]C(=O)c1cccc(C#N)c1 + [H] | 4.623 |
| methylsulfonyl | CCNC(=O)c1cccc(S(C)(=O)=O)c1 | CC[N]C(=O)c1cccc(S(C)(=O)=O)c1 + [H] | 4.624 |
| tert-butyl | CCNC(=O)c1cccc(C(C)(C)C)c1 | CC[N]C(=O)c1cccc(C(C)(C)C)c1 + [H] | 4.603 |
| mercapto | CCNC(=O)c1cccc(S)c1 | CC[N]C(=O)c1cccc(S)c1 + [H] | 4.610 |
| trifluoromethyl | CCNC(=O)c1cccc(C(F)(F)F)c1 | CC[N]C(=O)c1cccc(C(F)(F)F)c1 + [H] | 4.616 |

Deprotonation enthalpy

| substituent | molecule | product | deprotonation enthalpy (eV) |
| --- | --- | --- | --- |
| methylsulfonyl | CS(=O)(=O)CCCCCC#N | CS(=O)(=O)CCCC[CH-]C#N | 15.821 |
| trifluoromethyl | N#CCCCCCC(F)(F)F | N#C[CH-]CCCCC(F)(F)F | 16.008 |
| aminomethyl | N#CCCCCCCN | N#C[CH-]CCCCCN | 16.220 |
| methyl | CCCCCCC#N | CCCCC[CH-]C#N | 16.199 |
| cyclopropyl | N#CCCCCCC1CC1 | N#C[CH-]CCCCC1CC1 | 16.168 |
| ethyl | CCCCCCCC#N | CCCCCC[CH-]C#N | 16.217 |
| amino | N#CCCCCCN | N#C[CH-]CCCCN | 16.178 |
| isopropyl | CC(C)CCCCCC#N | CC(C)CCCC[CH-]C#N | 16.173 |